# Conformers, computed (gas phase, atoms numbered as in the SMILES, hydrogens last, ±0.004 eV)

## CC(=O)O[C@@H](CB(O)O)c1ccccc1

| conformer | shape | energy above the lowest (eV) |
| --- | --- | --- |
| 1 | C1-C2-O4-C5 177°; C2-O4-C5-C6 76°; O4-C5-C6-B7 -126°; C5-C6-B7-O8 50°; C6-B7-O8-H22 4°; hydrogen bond O8-H···O3 1.90 Å | 0.000 |
| 2 | C1-C2-O4-C5 176°; C2-O4-C5-C6 160°; O4-C5-C6-B7 54°; C5-C6-B7-O8 138°; C6-B7-O8-H22 -4° | 0.099 |
| 3 | C1-C2-O4-C5 176°; C2-O4-C5-C6 158°; O4-C5-C6-B7 -178°; C5-C6-B7-O8 152°; C6-B7-O8-H22 -3° | 0.115 |
| 4 | C1-C2-O4-C5 -179°; C2-O4-C5-C6 80°; O4-C5-C6-B7 -169°; C5-C6-B7-O8 76°; C6-B7-O8-H22 3° | 0.136 |
| 5 | C1-C2-O4-C5 -176°; C2-O4-C5-C6 76°; O4-C5-C6-B7 61°; C5-C6-B7-O8 -59°; C6-B7-O8-H22 -179° | 0.243 |

## CC(=O)O[C@@H](CBr)CCO

| conformer | shape | energy above the lowest (eV) |
| --- | --- | --- |
| 1 | C1-C2-O4-C5 -178°; C2-O4-C5-C6 138°; O4-C5-C6-Br7 64°; O4-C5-C8-C9 65°; C5-C8-C9-O10 60°; hydrogen bond O10-H···O3 2.01 Å | 0.000 |
| 2 | C1-C2-O4-C5 -179°; C2-O4-C5-C6 74°; O4-C5-C6-Br7 60°; O4-C5-C8-C9 66°; C5-C8-C9-O10 62° | 0.077 |
| 3 | C1-C2-O4-C5 -179°; C2-O4-C5-C6 74°; O4-C5-C6-Br7 58°; O4-C5-C8-C9 56°; C5-C8-C9-O10 -80° | 0.101 |
| 4 | C1-C2-O4-C5 -179°; C2-O4-C5-C6 75°; O4-C5-C6-Br7 64°; O4-C5-C8-C9 -176°; C5-C8-C9-O10 -52° | 0.103 |
| 5 | C1-C2-O4-C5 -176°; C2-O4-C5-C6 136°; O4-C5-C6-Br7 -65°; O4-C5-C8-C9 66°; C5-C8-C9-O10 178° | 0.132 |

## CC(=O)O[C@@H](CBr)[S@](C)=O

| conformer | shape | energy above the lowest (eV) |
| --- | --- | --- |
| 1 | C1-C2-O4-C5 -174°; C2-O4-C5-C6 133°; O4-C5-C6-Br7 -66°; O4-C5-S8-C9 50° | 0.000 |
| 2 | C1-C2-O4-C5 -176°; C2-O4-C5-C6 140°; O4-C5-C6-Br7 -73°; O4-C5-S8-C9 -62° | 0.034 |
| 3 | C1-C2-O4-C5 170°; C2-O4-C5-C6 165°; O4-C5-C6-Br7 -70°; O4-C5-S8-C9 120° | 0.048 |
| 4 | C1-C2-O4-C5 180°; C2-O4-C5-C6 89°; O4-C5-C6-Br7 -175°; O4-C5-S8-C9 50° | 0.065 |
| 5 | C1-C2-O4-C5 -177°; C2-O4-C5-C6 72°; O4-C5-C6-Br7 31°; O4-C5-S8-C9 -60° | 0.081 |

19
CC(=O)O[C@@H](CBr)[S@](C)=O conformer 1, 0.000 eV
C -0.8729 2.5627 0.3395
C 0.1534 1.4759 0.3048
O 1.3412 1.6198 0.2060
O -0.4507 0.2602 0.3981
C 0.3970 -0.8659 0.5113
C -0.1237 -1.7444 1.6183
Br 0.0367 -0.8437 3.3267
S 0.3877 -1.8934 -1.0155
C 0.6678 -0.5495 -2.1660
O -0.9988 -2.3691 -1.2195
H -1.5898 2.4152 -0.4657
H -0.3839 3.5245 0.2397
H -1.4177 2.5100 1.2798
H 1.4297 -0.5541 0.6696
H -1.1736 -1.9711 1.4656
H 0.4528 -2.6616 1.6907
H 1.5881 -0.0301 -1.9048
H 0.7466 -1.0039 -3.1498
H -0.1899 0.1185 -2.1288

19
CC(=O)O[C@@H](CBr)[S@](C)=O conformer 2, 0.034 eV
C -3.0013 -0.4154 -0.1770
C -1.6396 -0.8761 -0.5896
O -1.3747 -1.8865 -1.1745
O -0.6969 0.0426 -0.2143
C 0.6334 -0.2241 -0.6162
C 1.3093 1.0465 -1.0410
Br 0.6121 1.6337 -2.7546
S 1.5153 -1.0413 0.7825
C 1.3953 0.3060 1.9670
O 2.9336 -1.1229 0.3630
H -2.9999 -0.1319 0.8726
H -3.7168 -1.2088 -0.3566
H -3.2679 0.4642 -0.7602
H 0.6543 -0.9748 -1.4051
H 2.3743 0.8766 -1.1644
H 1.1217 1.8586 -0.3474
H 1.7731 -0.0833 2.9086
H 0.3546 0.6057 2.0737
H 2.0202 1.1312 1.6336

19
CC(=O)O[C@@H](CBr)[S@](C)=O conformer 3, 0.048 eV
C -2.6633 -1.2101 0.1824
C -1.4785 -0.4872 -0.3645
O -1.0777 -0.5172 -1.4958
O -0.8747 0.2514 0.6111
C 0.3665 0.7929 0.2603
C 0.7414 1.8548 1.2522
Br -0.3965 3.4147 1.0718
S 1.6254 -0.6126 0.4214
C 2.1603 -0.5776 -1.2922
O 0.8294 -1.8442 0.6214
H -2.2940 -2.0551 0.7616
H -3.2787 -1.5666 -0.6355
H -3.2321 -0.5642 0.8457
H 0.3668 1.1514 -0.7671
H 1.7592 2.1933 1.0838
H 0.6320 1.4972 2.2712
H 2.9076 -1.3587 -1.4042
H 2.6090 0.3953 -1.4941
H 1.2983 -0.7576 -1.9296

19
CC(=O)O[C@@H](CBr)[S@](C)=O conformer 4, 0.065 eV
C -0.5045 -2.3962 -1.3662
C -0.2090 -0.9292 -1.3827
O 0.0742 -0.2689 -2.3448
O -0.3020 -0.4132 -0.1281
C -0.0326 0.9806 -0.0149
C -1.3260 1.7317 -0.2347
Br -1.0101 3.6402 -0.2448
S 0.5748 1.3213 1.6798
C 1.8189 0.0276 1.6961
O -0.5032 0.9093 2.6055
H 0.2175 -2.9057 -0.7313
H -1.4919 -2.5647 -0.9422
H -0.4544 -2.7847 -2.3765
H 0.7382 1.2864 -0.7226
H -1.7426 1.4764 -1.2029
H -2.0259 1.5199 0.5684
H 2.5243 0.1945 0.8826
H 1.3265 -0.9364 1.6068
H 2.3280 0.1112 2.6523

## CC(=O)O[C@@H](CBr)c1cccs1

| conformer | shape | energy above the lowest (eV) |
| --- | --- | --- |
| 1 | C1-C2-O4-C5 178°; C2-O4-C5-C6 153°; O4-C5-C6-Br7 -65°; O4-C5-C8-C9 116° | 0.000 |
| 2 | C1-C2-O4-C5 175°; C2-O4-C5-C6 155°; O4-C5-C6-Br7 -175°; O4-C5-C8-C9 110° | 0.021 |
| 3 | C1-C2-O4-C5 178°; C2-O4-C5-C6 83°; O4-C5-C6-Br7 -176°; O4-C5-C8-C9 128° | 0.025 |
| 4 | C1-C2-O4-C5 179°; C2-O4-C5-C6 156°; O4-C5-C6-Br7 -66°; O4-C5-C8-C9 -43° | 0.035 |
| 5 | C1-C2-O4-C5 -179°; C2-O4-C5-C6 76°; O4-C5-C6-Br7 56°; O4-C5-C8-C9 -29° | 0.058 |

## CC(=O)O[C@@H](CC#N)B(O)O

| conformer | shape | energy above the lowest (eV) |
| --- | --- | --- |
| 1 | C1-C2-O4-C5 -179°; C2-O4-C5-C6 76°; O4-C5-C6-C7 59°; O4-C5-B9-O10 6°; C5-B9-O10-H18 -4° | 0.000 |
| 2 | C1-C2-O4-C5 -177°; C2-O4-C5-C6 -172°; O4-C5-C6-C7 62°; O4-C5-B9-O10 -48°; C5-B9-O10-H18 -2° | 0.058 |
| 3 | C1-C2-O4-C5 -179°; C2-O4-C5-C6 -158°; O4-C5-C6-C7 -177°; O4-C5-B9-O10 133°; C5-B9-O10-H18 173° | 0.182 |
| 4 | C1-C2-O4-C5 177°; C2-O4-C5-C6 178°; O4-C5-C6-C7 66°; O4-C5-B9-O10 159°; C5-B9-O10-H18 178° | 0.202 |
| 5 | C1-C2-O4-C5 -178°; C2-O4-C5-C6 79°; O4-C5-C6-C7 63°; O4-C5-B9-O10 19°; C5-B9-O10-H18 179° | 0.223 |

19
CC(=O)O[C@@H](CC#N)B(O)O conformer 1, 0.000 eV
C -2.1897 -1.2734 1.5847
C -1.1244 -0.2348 1.4200
O -0.6970 0.4840 2.2835
O -0.6796 -0.1985 0.1410
C 0.3664 0.7543 -0.1427
C 1.7111 0.2555 0.3893
C 2.0790 -1.0327 -0.1989
N 2.3377 -2.0534 -0.6759
B 0.3628 1.0021 -1.7120
O -0.5862 0.4792 -2.5224
O 1.3532 1.7837 -2.2075
H -1.7872 -2.2493 1.3214
H -3.0166 -1.0629 0.9098
H -2.5354 -1.2746 2.6116
H 0.1394 1.6823 0.3859
H 2.4768 0.9878 0.1355
H 1.6755 0.1555 1.4723
H -1.1862 -0.0911 -2.0357
H 1.3005 1.8863 -3.1600

19
CC(=O)O[C@@H](CC#N)B(O)O conformer 2, 0.058 eV
C 1.3112 0.8606 2.5013
C 0.9693 -0.0370 1.3544
O 1.6832 -0.8854 0.8802
O -0.2690 0.2027 0.8863
C -0.6745 -0.6858 -0.1832
C -1.9935 -0.1059 -0.6890
C -1.8004 1.2424 -1.2257
N -1.5791 2.3007 -1.6351
B 0.4449 -0.8294 -1.3159
O 1.0861 0.2311 -1.8739
O 0.6143 -2.0697 -1.8381
H 0.7303 0.5616 3.3720
H 2.3688 0.7751 2.7218
H 1.0491 1.8882 2.2626
H -0.8730 -1.6680 0.2471
H -2.3991 -0.7464 -1.4716
H -2.7212 -0.0547 0.1199
H 0.8018 1.0906 -1.5569
H 1.2508 -2.0707 -2.5563

19
CC(=O)O[C@@H](CC#N)B(O)O conformer 3, 0.182 eV
C 1.1497 -2.8255 -0.6612
C 0.3261 -1.5774 -0.6902
O -0.1956 -1.1021 -1.6725
O 0.2323 -1.0096 0.5165
C -0.5832 0.1897 0.5472
C -0.1053 0.9215 1.7993
C -0.8796 2.1393 2.0332
N -1.4971 3.1016 2.2016
B -0.4234 1.0598 -0.7823
O -1.5645 1.5097 -1.3663
O 0.8474 1.4798 -1.0641
H 0.7702 -3.5035 0.0992
H 2.1739 -2.5687 -0.3973
H 1.1260 -3.2969 -1.6367
H -1.6213 -0.1214 0.6698
H 0.9429 1.1929 1.6785
H -0.1922 0.2762 2.6725
H -1.4437 2.1151 -2.0977
H 0.9375 2.0197 -1.8494

19
CC(=O)O[C@@H](CC#N)B(O)O conformer 4, 0.202 eV
C -0.4960 2.9186 0.4470
C -0.5800 1.6174 -0.2863
O -1.4955 1.2554 -0.9837
O 0.5067 0.8578 -0.0673
C 0.4414 -0.4391 -0.6898
C 1.7640 -1.1258 -0.3634
C 1.9277 -1.4082 1.0643
N 2.0529 -1.6435 2.1888
B -0.8371 -1.2666 -0.2281
O -1.2131 -2.2689 -1.0692
O -1.3797 -0.9842 0.9818
H 0.4608 3.3978 0.2562
H -0.5612 2.7205 1.5155
H -1.3135 3.5603 0.1401
H 0.3974 -0.3035 -1.7716
H 1.8158 -2.0680 -0.9089
H 2.5960 -0.5026 -0.6888
H -1.9592 -2.7956 -0.7807
H -2.1274 -1.5217 1.2441

## CC(=O)O[C@@H](CC#N)C(=O)O

| conformer | shape | energy above the lowest (eV) |
| --- | --- | --- |
| 1 | C1-C2-O4-C5 179°; C2-O4-C5-C6 -71°; O4-C5-C6-C7 -55°; O4-C5-C9-O10 -151°; C5-C9-O11-H18 179° | 0.000 |
| 2 | C1-C2-O4-C5 173°; C2-O4-C5-C6 165°; O4-C5-C6-C7 62°; O4-C5-C9-O10 -2°; C5-C9-O11-H18 180° | 0.005 |
| 3 | C1-C2-O4-C5 -180°; C2-O4-C5-C6 168°; O4-C5-C6-C7 -63°; O4-C5-C9-O10 171°; C5-C9-O11-H18 -180° | 0.005 |
| 4 | C1-C2-O4-C5 177°; C2-O4-C5-C6 178°; O4-C5-C6-C7 -177°; O4-C5-C9-O10 -31°; C5-C9-O11-H18 176° | 0.025 |
| 5 | C1-C2-O4-C5 180°; C2-O4-C5-C6 82°; O4-C5-C6-C7 61°; O4-C5-C9-O10 12°; C5-C9-O11-H18 -179° | 0.047 |

18
CC(=O)O[C@@H](CC#N)C(=O)O conformer 1, 0.000 eV
C -1.9835 1.7978 0.4360
C -1.1797 0.5609 0.2029
O -1.5516 -0.5744 0.3441
O 0.0755 0.8695 -0.2027
C 0.9423 -0.2360 -0.4242
C 1.3650 -0.9245 0.8695
C 1.9612 0.0338 1.7972
N 2.4267 0.8048 2.5213
C 0.3815 -1.2564 -1.4023
O 0.6429 -2.4266 -1.3606
O -0.3451 -0.6782 -2.3671
H -2.0175 2.3861 -0.4782
H -2.9843 1.5228 0.7468
H -1.5014 2.4010 1.2024
H 1.8142 0.2104 -0.9027
H 2.0884 -1.7020 0.6333
H 0.5053 -1.4003 1.3350
H -0.6400 -1.3888 -2.9509

18
CC(=O)O[C@@H](CC#N)C(=O)O conformer 2, 0.005 eV
C 1.7813 0.3686 2.3224
C 0.8590 -0.4529 1.4830
O 0.7785 -1.6500 1.4622
O 0.0802 0.3469 0.7023
C -0.7145 -0.3436 -0.2371
C -1.7759 0.6270 -0.7419
C -1.1991 1.7841 -1.4273
N -0.7454 2.6890 -1.9843
C 0.1609 -0.8684 -1.3650
O 1.3394 -0.6963 -1.4642
O -0.5893 -1.5528 -2.2478
H 1.2287 1.1584 2.8251
H 2.2799 -0.2701 3.0418
H 2.5152 0.8382 1.6698
H -1.2035 -1.1992 0.2280
H -2.3622 0.9752 0.1062
H -2.4391 0.1062 -1.4299
H 0.0058 -1.8603 -2.9433

18
CC(=O)O[C@@H](CC#N)C(=O)O conformer 3, 0.005 eV
C -2.7767 -0.2214 0.4462
C -1.5596 0.2416 -0.2862
O -1.5276 0.7973 -1.3500
O -0.4321 -0.0531 0.4140
C 0.7695 0.3561 -0.2138
C 1.8821 0.2184 0.8198
C 1.6562 1.1043 1.9600
N 1.4691 1.8122 2.8536
C 1.1289 -0.4771 -1.4325
O 2.0184 -0.1668 -2.1767
O 0.4023 -1.5949 -1.5467
H -3.6606 0.0585 -0.1144
H -2.7987 0.2221 1.4388
H -2.7333 -1.3021 0.5649
H 0.6877 1.3864 -0.5556
H 1.9313 -0.8105 1.1748
H 2.8312 0.4697 0.3495
H 0.7119 -2.0407 -2.3459

18
CC(=O)O[C@@H](CC#N)C(=O)O conformer 4, 0.025 eV
C 1.4626 -1.8308 -1.9902
C 0.5218 -0.7666 -1.5267
O 0.0272 0.0981 -2.1973
O 0.2753 -0.8792 -0.1950
C -0.5600 0.1422 0.3259
C -0.7400 -0.2254 1.7975
C -1.6461 0.6803 2.5003
N -2.3637 1.3934 3.0582
C 0.1226 1.4963 0.1882
O 1.3102 1.6579 0.2296
O -0.7811 2.4742 0.0813
H 1.0715 -2.8119 -1.7310
H 1.5979 -1.7477 -3.0620
H 2.4162 -1.7058 -1.4812
H -1.5124 0.1684 -0.1995
H 0.2331 -0.2165 2.2873
H -1.1379 -1.2370 1.8540
H -0.2974 3.3102 0.0605